Geometry, calculated (isolated molecules, Å, at the energy minimum):

24
C11H11NO
H 1.13 1.58 2.96
C 1.15 0.76 2.25
C 2.18 -1.25 1.42
N 3.97 -0.03 4.17
H 2.96 -2.00 1.48
O -0.62 1.01 -3.59
C 0.19 -0.39 0.35
H -2.52 1.40 -3.08
H 0.11 0.46 -3.31
C -1.47 0.71 -1.34
H 1.23 -2.16 -0.27
C 1.20 -1.34 0.44
H -2.13 -0.32 -3.09
C 3.16 -0.10 3.35
C 0.17 0.67 1.27
C 2.16 -0.20 2.33
H -3.05 -0.77 -0.86
C -1.75 0.67 -2.82
H -0.70 -1.36 -1.37
C -2.28 -0.14 -0.42
H -0.60 1.42 1.23
H -2.50 0.23 0.56
H -1.13 1.66 -0.96
C -0.84 -0.51 -0.71

Structure: N#Cc1ccc([C@H]2C[C@@H]2CO)cc1

27
C14H11NS
C 2.52 -0.26 -0.59
H 3.47 -0.19 -0.09
H -2.39 -0.89 0.77
C 0.99 -1.48 -2.01
C 0.06 -0.46 -1.87
H 1.80 1.61 0.15
C 1.58 0.75 -0.46
C -0.65 1.76 -0.91
C 2.22 -1.39 -1.36
S -0.20 1.15 2.76
C -1.45 1.84 0.39
H -1.61 2.84 0.76
H -2.44 0.46 -1.02
H 0.77 -2.35 -2.61
H -2.79 2.22 -1.34
C -1.71 -0.47 1.50
C -0.40 -0.42 3.41
C -1.24 0.81 1.43
H -0.34 2.71 -1.31
H -1.49 -2.20 2.87
C -1.23 -1.18 2.64
C -2.12 1.48 -0.90
N 3.95 -3.30 -1.59
H 0.09 -0.70 4.33
C 3.18 -2.44 -1.49
C 0.33 0.66 -1.09
H -0.90 -0.54 -2.37

Structure: N#Cc1ccc([C@H]2C[C@H]2c2cccs2)cc1

13
C4H6BrNO
N 1.18 -1.05 -1.53
H 0.43 -1.66 -1.78
C -1.30 0.56 0.37
O 1.77 0.80 -0.36
H -2.29 0.16 0.49
C 1.02 -0.14 -0.53
H -0.43 -1.45 0.47
Br -1.34 2.05 -0.82
H 1.86 -0.82 -2.24
H -0.73 0.12 2.46
C -0.16 -0.41 0.36
C -0.37 0.52 1.52
H 0.37 1.31 1.58

Structure: NC(=O)[C@H]1C[C@H]1Br

13
C4H6BrNO
C -0.83 -0.80 0.96
H -1.12 -1.63 0.34
H -1.98 0.62 -0.23
H 2.07 0.12 -2.32
C 0.11 0.21 0.36
C 0.48 -0.02 -1.06
N 1.76 0.31 -1.39
C -1.34 0.55 0.64
H 2.42 0.59 -0.69
H 0.85 0.63 1.02
H -1.53 1.22 1.46
O -0.31 -0.48 -1.87
Br -0.58 -1.31 2.78

Structure: NC(=O)[C@H]1C[C@@H]1Br

16
C5H6F3NO
H -1.86 0.03 1.05
F 0.34 1.13 2.04
H -0.01 -2.06 -0.32
H 2.00 1.91 -1.39
C -0.88 -1.42 -0.33
N 1.06 1.65 -1.16
F -0.14 -0.83 2.81
C 0.74 0.33 -1.30
C 0.17 -0.16 1.69
F 1.35 -0.61 1.26
H -1.43 0.49 -1.31
O 1.47 -0.47 -1.85
H 0.57 2.21 -0.49
C -0.64 -0.02 -0.80
C -0.91 -0.29 0.67
H -1.82 -1.89 -0.57

Structure: NC(=O)[C@H]1C[C@H]1C(F)(F)F